# Isomers, calculated (isolated molecules, 298.15 K)

## C8H16ClN (±0.2 kcal/mol)

isomer	enthalpy above the lowest of these (kcal/mol)
CN(C)[C@H]1CC[C@H](CCl)C1	0.0
CN(C)[C@H]1CC[C@@H](CCl)C1	0.3

## C15H22ClF2N3O (±0.3 kcal/mol)

isomer	enthalpy above the lowest of these (kcal/mol)
N#C[C@]1(C[C@]2(F)C[C@H](F)[C@H](Cl)C[C@@H](O)N2)CN[C@@H]2CCC[C@@H]21	0.0
N#C[C@]1(C[C@]2(F)C[C@@H](F)[C@@H](Cl)C[C@@H](O)N2)CN[C@@H]2CCC[C@@H]21	3.1
N#C[C@]1(C[C@]2(F)C[C@H](F)[C@H](Cl)C[C@H](O)N2)CN[C@@H]2CCC[C@@H]21	3.8
N#C[C@]1(C[C@]2(F)C[C@@H](F)[C@@H](Cl)C[C@@H](O)N2)CN[C@H]2CCC[C@H]21	4.5

## C7H10O2S (±0.2 kcal/mol)

isomer	enthalpy above the lowest of these (kcal/mol)
C[S@](=O)/C(=C\C=O)C1CC1	0.0
C[S@](=O)/C(=C/C=O)C1CC1	0.1

## C9H12O2S (±0.5 kcal/mol)

isomer	enthalpy above the lowest of these (kcal/mol)
CC(C)(C)c1cscc1C(=O)O	0.0
COC(=O)c1cscc1C(C)C	9.0
CC(=O)Oc1cscc1C(C)C	10.5
CCc1ccccc1S(C)(=O)=O	19.5

## C8H10N2O3 (±0.6 kcal/mol)

isomer	enthalpy above the lowest of these (kcal/mol)
CC(=O)N[C@H]1C(=O)OC[C@@H]1CC#N	0.0
CC(=O)N[C@@H]1C=C[C@H]([N+](=O)[O-])C=C1	82.5

## C7H10F2O (±0.2 kcal/mol)

isomer	enthalpy above the lowest of these (kcal/mol)
CC(=O)CC/C=C/C(F)F	0.0
CC(=O)CC/C=C\C(F)F	1.5

## C14H16O2 (±0.3 kcal/mol)

isomer	enthalpy above the lowest of these (kcal/mol)
C=CC[C@H]1C(=O)OC[C@@H]1c1ccc(C)cc1	0.0
C=CC[C@H]1C(=O)OC[C@H]1c1ccc(C)cc1	1.0

## C13H14O2 (±0.2 kcal/mol)

isomer	enthalpy above the lowest of these (kcal/mol)
C=C/C=C(/C(C)=O)c1ccc(OC)cc1	0.0
C=C/C=C(\C(C)=O)c1ccc(OC)cc1	1.6